Relaxed molecules, computed positions (Å). Atoms in no particular order

atom,x (Å),y (Å),z (Å)
O1,-4.492,1.110,1.228
H2,-0.287,-2.610,0.652
C3,-2.668,-0.234,0.806
H4,-2.829,1.495,-0.437
O5,-4.207,-0.639,2.474
C6,-1.975,-1.390,1.138
H7,1.387,2.747,0.403
C8,0.892,-1.153,-1.342
C9,-2.258,0.609,-0.211
H10,-0.756,0.929,-1.707
H11,3.012,-1.255,-1.072
C12,-1.106,0.281,-0.916
H13,1.399,0.441,0.899
H14,2.089,-1.844,0.309
C15,2.238,0.285,0.209
H16,2.250,3.282,-1.057
C17,-0.830,-1.703,0.423
C18,2.258,2.572,-0.235
H19,0.991,-0.473,-2.181
Br20,0.819,-2.931,-2.166
O21,2.222,1.278,-0.793
H22,-2.339,-2.021,1.933
C23,2.130,-1.071,-0.459
H24,3.165,2.720,0.359
N25,-3.882,0.104,1.560
H26,3.165,0.344,0.790
C27,-0.384,-0.871,-0.607

Bonds of each atom but hydrogen, with their lengths:
O1: N25 1.222
C3: C6 1.388, C9 1.383, N25 1.469
O5: N25 1.222
C6: C3 1.388, C17 1.386, H22 1.078
C8: H19 1.084, Br20 1.961, C23 1.523, C27 1.499
C9: C3 1.383, H4 1.078, C12 1.390
C12: C9 1.390, H10 1.081, C27 1.394
C15: H13 1.097, O21 1.411, C23 1.515, H26 1.096
C17: H2 1.082, C6 1.386, C27 1.397
C18: H7 1.094, H16 1.086, O21 1.410, H24 1.094
Br20: C8 1.961
O21: C15 1.411, C18 1.410
C23: C8 1.523, H11 1.090, H14 1.090, C15 1.515
N25: O1 1.222, C3 1.469, O5 1.222
C27: C8 1.499, C12 1.394, C17 1.397

Double bond: O5=N25
Aromatic bonds: C3:C6, C3:C9, C6:C17, C9:C12, C12:C27, C17:C27

C8 [C@@H]: H19, Br20, C27 clockwise seen from C23

SMILES: COCC[C@@H](Br)c1ccc([N+](=O)[O-])cc1

Atoms in the order of the SMILES: C18, O21, C15, C23, C8, Br20, C27, C12, C9, C3, N25, O5, O1, C6, C17


atom,x (Å),y (Å),z (Å)
H1,2.040,-0.650,-1.540
H2,0.259,-1.122,3.702
Br3,-2.465,1.439,-2.339
H4,-2.108,2.563,-0.124
C5,-1.666,1.738,-0.655
C6,-0.002,-0.119,-0.835
H7,-0.432,-0.426,-1.776
C8,0.449,-1.207,1.444
H9,-0.299,1.285,0.813
H10,2.002,0.425,-0.063
H11,0.477,-2.238,-0.423
C12,0.349,-1.157,2.645
C13,1.486,-0.289,-0.687
C14,-0.661,1.012,-0.173
C15,0.567,-1.253,0.012

Bonds of each atom but hydrogen, with their lengths:
Br3: C5 1.888
C5: Br3 1.888, H4 1.076, C14 1.330
C6: H7 1.079, C13 1.505, C14 1.467, C15 1.525
C8: C12 1.206, C15 1.438
C12: H2 1.061, C8 1.206
C13: H1 1.079, C6 1.505, H10 1.080, C15 1.504
C14: C5 1.330, C6 1.467, H9 1.085
C15: C6 1.525, C8 1.438, H11 1.081, C13 1.504

Double bond: C5=C14
Triple bond: C8#C12

C14=C5 Z: C6 and Br3 on the same side

SMILES: C#C[C@@H]1C[C@@H]1/C=C\Br

Atoms in the order of the SMILES: C12, C8, C15, C13, C6, C14, C5, Br3


atom,x (Å),y (Å),z (Å)
H1,2.031,0.078,-1.018
H2,1.088,-0.455,-2.400
H3,-1.269,0.944,2.481
N4,1.363,-2.942,-0.494
C5,1.133,-0.464,-1.312
C6,-0.113,0.197,-0.721
F7,-1.326,2.210,0.953
C8,-0.078,0.219,0.801
C9,-1.270,0.921,1.392
C10,1.276,-1.853,-0.871
H11,-0.172,1.215,-1.102
H12,-1.002,-0.331,-1.060
H13,0.815,0.734,1.159
F14,-2.423,0.321,0.991
H15,-0.054,-0.795,1.201

Bonds of each atom but hydrogen, with their lengths:
N4: C10 1.156
C5: H1 1.089, H2 1.089, C6 1.529, C10 1.464
C6: C5 1.529, C8 1.523, H11 1.089, H12 1.088
F7: C9 1.363
C8: C6 1.523, C9 1.504, H13 1.091, H15 1.090
C9: H3 1.089, F7 1.363, C8 1.504, F14 1.360
C10: N4 1.156, C5 1.464
F14: C9 1.360

Triple bond: N4#C10

SMILES: N#CCCCC(F)F

Atoms in the order of the SMILES: N4, C10, C5, C6, C8, C9, F14, F7


atom,x (Å),y (Å),z (Å)
H1,3.886,-2.010,-2.118
H2,2.638,-2.525,-0.956
C3,-4.312,1.741,0.596
C4,0.053,0.750,-0.593
C5,-0.972,0.287,0.210
P6,2.764,-0.085,-1.168
H7,4.849,-0.359,0.032
H8,2.182,-1.972,-2.579
H9,-0.974,-1.394,1.490
N10,-0.487,-0.815,0.830
H11,0.041,1.609,-1.239
H12,-2.689,2.541,-0.750
N13,0.777,-1.103,0.490
H14,-4.984,0.208,2.075
H15,3.499,-1.059,0.958
O16,-3.059,0.046,1.332
H17,-5.146,2.405,0.462
C18,2.876,-1.823,-1.753
C19,-2.312,0.764,0.445
C20,1.120,-0.150,-0.385
H21,3.743,0.698,0.911
C22,-3.031,1.813,-0.036
C23,-4.274,0.658,1.409
C24,3.811,-0.223,0.335

Bonds of each atom but hydrogen, with their lengths:
C3: H17 1.074, C22 1.430, C23 1.355
C4: C5 1.382, H11 1.075, C20 1.411
C5: C4 1.382, N10 1.354, C19 1.442
P6: C18 1.837, C20 1.822, C24 1.837
N10: C5 1.354, H9 1.004, N13 1.340
N13: N10 1.340, C20 1.338
O16: C19 1.364, C23 1.363
C18: H1 1.090, H2 1.088, P6 1.837, H8 1.089
C19: C5 1.442, O16 1.364, C22 1.360
C20: C4 1.411, P6 1.822, N13 1.338
C22: C3 1.430, H12 1.076, C19 1.360
C23: C3 1.355, H14 1.072, O16 1.363
C24: P6 1.837, H7 1.090, H15 1.088, H21 1.088

Aromatic bonds: C3:C22, C3:C23, C4:C5, C4:C20, C5:N10, N10:N13, N13:C20, O16:C19, O16:C23, C19:C22

SMILES: CP(C)c1cc(-c2ccco2)[nH]n1

Atoms in the order of the SMILES: C24, P6, C18, C20, C4, C5, C19, C22, C3, C23, O16, N10, N13


atom,x (Å),y (Å),z (Å)
C1,-1.507,-0.653,0.964
H2,3.542,0.051,-0.075
O3,-2.671,-0.833,0.742
C4,2.966,-0.736,-0.560
O5,-0.180,2.641,-0.720
C6,0.757,0.174,0.797
H7,-2.773,0.385,-1.433
N8,-0.619,-1.589,1.463
S9,-1.320,1.856,-0.346
H10,-1.123,0.315,-2.132
C11,0.697,-1.179,1.492
H12,-0.898,-2.523,1.714
O13,1.618,-1.807,1.948
H14,-0.867,1.187,1.770
O15,0.513,-1.243,-1.431
S16,1.333,-0.106,-0.937
H17,1.457,0.855,1.273
H18,-2.179,1.727,-2.463
O19,-2.439,2.473,0.296
H20,3.403,-0.974,-1.526
C21,-0.703,0.638,0.838
C22,-1.906,0.960,-1.742
H23,2.899,-1.619,0.069

Bonds of each atom but hydrogen, with their lengths:
C1: O3 1.199, N8 1.383, C21 1.526
O3: C1 1.199
C4: H2 1.089, S16 1.790, H20 1.087, H23 1.086
O5: S9 1.434
C6: C11 1.522, S16 1.848, H17 1.086, C21 1.533
N8: C1 1.383, C11 1.379, H12 1.007
S9: O5 1.434, O19 1.430, C21 1.807, C22 1.759
C11: C6 1.522, N8 1.379, O13 1.204
O13: C11 1.204
O15: S16 1.486
S16: C4 1.790, C6 1.848, O15 1.486
O19: S9 1.430
C21: C1 1.526, C6 1.533, S9 1.807, H14 1.094
C22: H7 1.085, S9 1.759, H10 1.087, H18 1.088

Double bonds: C1=O3, O5=S9, S9=O19, C11=O13, O15=S16

SMILES: C[S@@](=O)[C@@H]1C(=O)NC(=O)[C@@H]1S(C)(=O)=O

Atoms in the order of the SMILES: C4, S16, O15, C6, C11, O13, N8, C1, O3, C21, S9, C22, O19, O5


atom,x (Å),y (Å),z (Å)
Cl1,-0.327,0.160,2.656
H2,1.243,0.957,0.385
Cl3,-1.434,0.140,-2.018
H4,0.657,1.193,-1.991
H5,0.152,-2.223,1.242
C6,-0.307,-0.378,0.929
H7,0.771,-0.533,-1.585
C8,0.228,0.389,-1.401
C9,0.219,0.746,0.070
H10,-1.345,-0.612,0.705
O11,0.522,-1.477,0.764
H12,-0.381,1.636,0.242

Bonds of each atom but hydrogen, with their lengths:
Cl1: C6 1.809
Cl3: C8 1.790
C6: Cl1 1.809, C9 1.509, H10 1.087, O11 1.386
C8: Cl3 1.790, H4 1.086, H7 1.086, C9 1.514
C9: H2 1.092, C6 1.509, C8 1.514, H12 1.087
O11: H5 0.960, C6 1.386

C6 [C@@H]: H10, Cl1, C9 clockwise seen from O11

SMILES: O[C@@H](Cl)CCCl

Atoms in the order of the SMILES: O11, C6, Cl1, C9, C8, Cl3